A relaxed molecule, calculated positions (Å). Atoms in the order of the SMILES, hydrogens last

**CC[C@@H](O)C#N**

Triple bond: C5#N6

C3 [C@@H]: H12, O4, C5 clockwise seen from C2

| atom | x (Å) | y (Å) | z (Å) |
| --- | --- | --- | --- |
| C1 | -0.955 | 0.107 | 1.343 |
| C2 | 0.417 | -0.110 | 0.726 |
| C3 | 0.461 | 0.265 | -0.746 |
| O4 | 1.790 | 0.097 | -1.194 |
| C5 | -0.469 | -0.573 | -1.532 |
| N6 | -1.193 | -1.224 | -2.157 |
| H7 | -1.258 | 1.151 | 1.276 |
| H8 | -1.713 | -0.497 | 0.844 |
| H9 | -0.948 | -0.170 | 2.395 |
| H10 | 1.170 | 0.499 | 1.224 |
| H11 | 0.727 | -1.151 | 0.817 |
| H12 | 0.136 | 1.303 | -0.865 |
| H13 | 1.834 | 0.302 | -2.131 |